Tautomers (computed, gas phase, 298.15 K, ±0.4 to 0.9 kcal/mol):

tautomer A                                     tautomer B                                 ΔH (A to B) (kcal/mol)  ΔG (A to B) (kcal/mol)
C=C(O)C=C(O)NCC(=O)OC                          COC(=O)CNC(=O)CC(C)=O                      -28.4                   -28.8
COC(O)=CN=C(O)CC(C)=O                          COC(=O)CNC(=O)CC(C)=O                      -32.8                   -32.9
COC(O)=CNC(O)=CC(C)=O                          COC(=O)CNC(=O)CC(C)=O                      -29.5                   -29.7
COC(=O)CN=C(O)CC(C)=O                          COC(=O)CNC(=O)CC(C)=O                      -13.6                   -14.0
CC(O)=NC1CC(S)CO1                              CC(=O)NC1CC(S)CO1                          -9.2                    -9.3
C=C(O)NC1CC(S)CO1                              CC(=O)NC1CC(S)CO1                          -24.3                   -24.4
CN(C=CO)C1CCNCC1                               CN(CC=O)C1CCNCC1                           -3.6                    -4.2
C=C(O)OCCCN                                    CC(=O)OCCCN                                -24.5                   -26.6
C=C(O)Nc1cccc2ccc(C)cc12                       CC(=O)Nc1cccc2ccc(C)cc12                   -22.9                   -23.7
CC(O)=Nc1cccc2ccc(C)cc12                       CC(=O)Nc1cccc2ccc(C)cc12                   -8.1                    -8.6
COC(O)=CCCCC#N                                 COC(=O)CCCCC#N                             -24.8                   -25.2
O=C(N=c1cncc[nH]1)c1cnc(S(=O)(=O)NC2CC2)[nH]1  O=C(Nc1cnccn1)c1cnc(S(=O)(=O)NC2CC2)[nH]1  -4.6                    -5.4
O=S(=O)(NC1CC1)c1ncc(C(O)=Nc2cnccn2)[nH]1      O=C(Nc1cnccn1)c1cnc(S(=O)(=O)NC2CC2)[nH]1  -3.9                    -4.6
O=S(=O)(NC1CC1)C1=NC(C(O)=Nc2cnccn2)C=N1       O=C(Nc1cnccn1)c1cnc(S(=O)(=O)NC2CC2)[nH]1  -32.4                   -32.8
O=C(N=c1cncc[nH]1)c1c[nH]c(S(=O)(=O)NC2CC2)n1  O=C(Nc1cnccn1)c1cnc(S(=O)(=O)NC2CC2)[nH]1  -7.6                    -8.3
OC(=Cc1ccccc1)Nc1ccccc1                        O=C(Cc1ccccc1)Nc1ccccc1                    -21.1                   -21.3
OC(Cc1ccccc1)=Nc1ccccc1                        O=C(Cc1ccccc1)Nc1ccccc1                    -12.3                   -12.5
NC(O)=C1CCN(S)CC1                              NC(=O)C1CCN(S)CC1                          -23.5                   -24.0
N=C(O)C1CCN(S)CC1                              NC(=O)C1CCN(S)CC1                          -13.8                   -14.8
O=C1CC(C(=O)NC2CCc3n[nH]nc32)=NN1              O=C(NC1CCc2nn[nH]c21)c1cc(O)[nH]n1         2.9                     3.6
OC(=NC1CCc2nn[nH]c21)c1cc(O)[nH]n1             O=C(NC1CCc2nn[nH]c21)c1cc(O)[nH]n1         -13.6                   -13.7
O=C(NC1CCc2n[nH]nc21)c1cc(O)[nH]n1             O=C(NC1CCc2nn[nH]c21)c1cc(O)[nH]n1         1.5                     1.9
O=C(NC1CCc2[nH]nnc21)c1cc(=O)[nH][nH]1         O=C(NC1CCc2nn[nH]c21)c1cc(O)[nH]n1         -8.4                    -8.2
C=C(O)CCC[N+](C)(C)[O-]                        CC(=O)CCC[N+](C)(C)[O-]                    -10.4                   -10.6
CC(O)=CCC[N+](C)(C)[O-]                        CC(=O)CCC[N+](C)(C)[O-]                    -5.5                    -5.4